## Bonds broken and formed, computed (isolated molecules, 298.15 K, bond dissociation enthalpies in kJ/mol, ±2 kJ/mol)

C=CC=C=CCCl + N (ammonia) → C=CN + C=C=CCCl
Broken: C-C in C=CC=C=CCCl 392.4, N-H in N (ammonia) 448.6
Formed: C-N in C=CN 427.3, C-H in C=C=CCCl 377.0
ΔH = 841.0 - 804.3 = 36.7 kJ/mol

CC#CC=C=CC(C)=O + Br (hydrogen bromide) → CC#CBr + C=C=CC(C)=O
Broken: C-C in CC#CC=C=CC(C)=O 472.1, Br-H in Br (hydrogen bromide) 364.7
Formed: C-Br in CC#CBr 399.8, C-H in C=C=CC(C)=O 370.4
ΔH = 836.8 - 770.2 = 66.6 kJ/mol